# Enthalpies of isomers (calculated, isolated molecules, 298.15 K, ±0.3 kcal/mol)

## C4H10N2O2S

| isomer | relative enthalpy (kcal/mol) |
| --- | --- |
| CC(=O)NC[C@@](N)(O)S | 0.0 |
| CSCNC(=O)OCN | 4.6 |
| NCCOC(=O)NCS | 7.4 |
| CO[C@@H](N)C(=O)NCS | 17.9 |
| C=CCS(=O)(=O)NCN | 35.5 |
| CSC[C@@H](CN)[N+](=O)[O-] | 78.6 |

## C13H16O2

| isomer | relative enthalpy (kcal/mol) |
| --- | --- |
| C=C[C@@H](Cc1ccccc1)O/C=C\CO | 0.0 |
| C=C[C@@H](Cc1ccccc1)O/C=C/CO | 0.1 |